Calculated conformers (isolated molecules, atoms numbered as in the SMILES, hydrogens last, ±0.4 kJ/mol)

C=C[C@]1(SC)CCC[C@@H]2[C@@H]1CN2[Si](C)(C)C

conformer: shape, ΔE (kJ/mol)
- 1: C1-C2-C3-S4 110°; C2-C3-S4-C5 -65°; C11-N12-Si13-C14 -64°; C2 on C3 axial; S4 on C3 equatorial; N12 on C9 equatorial; C11 on C10 equatorial, 0.00
- 2: C1-C2-C3-S4 -109°; C2-C3-S4-C5 67°; C11-N12-Si13-C14 177°; C2 on C3 axial; S4 on C3 equatorial; N12 on C9 equatorial; C11 on C10 equatorial, 5.31
- 3: C1-C2-C3-S4 104°; C2-C3-S4-C5 163°; C11-N12-Si13-C14 -61°; C2 on C3 axial; S4 on C3 equatorial; N12 on C9 equatorial; C11 on C10 equatorial, 7.11
- 4: C1-C2-C3-S4 104°; C2-C3-S4-C5 58°; C11-N12-Si13-C14 179°; C2 on C3 axial; S4 on C3 equatorial; N12 on C9 equatorial; C11 on C10 equatorial, 7.59
- 5: C1-C2-C3-S4 110°; C2-C3-S4-C5 -65°; C11-N12-Si13-C14 -54°; C2 on C3 axial; S4 on C3 equatorial; N12 on C9 equatorial; C11 on C10 equatorial, 7.77

C=C[C@]1(SC)CCNC1

- 1: C1-C2-C3-S4 -111°; C2-C3-S4-C5 65°, 0.00
- 2: C1-C2-C3-S4 124°; C2-C3-S4-C5 -67°, 3.65
- 3: C1-C2-C3-S4 -130°; C2-C3-S4-C5 64°, 8.24
- 4: C1-C2-C3-S4 107°; C2-C3-S4-C5 55°, 8.66
- 5: C1-C2-C3-S4 -107°; C2-C3-S4-C5 -57°, 11.65